Bonds broken and formed, computed (isolated molecules, 298.15 K, bond dissociation enthalpies in kJ/mol, machine-learned potential, ±2 kJ/mol)

O=C1CC(CCO)N1 + hydrogen chloride (Cl) -> O=C1CC(C(Cl)CO)N1 + hydrogen ([H][H])
Broken: C-H in O=C1CC(CCO)N1 423, Cl-H in hydrogen chloride (Cl) 431
Formed: C-Cl in O=C1CC(C(Cl)CO)N1 363, H-H in hydrogen ([H][H]) 435
ΔH = 854 - 798 = 56 kJ/mol